Conformers of CS[C@H]1N[C@@](O)(C#CC(=O)NC(F)F)CCN1C(N)=O, computed (gas phase, atoms numbered as in the SMILES, hydrogens last, machine-learned potential, ±0.1 kcal/mol)

| conformer | shape | energy above the lowest (kcal/mol) |
| --- | --- | --- |
| 1 | C1-S2-C3-N4 64°; N4-C5-O6-H26 -43°; C8-C9-N11-C12 -175°; C9-N11-C12-F13 -125°; C16-N17-C18-N19 -180° | 0.00 |
| 2 | C1-S2-C3-N4 -68°; N4-C5-O6-H26 70°; C8-C9-N11-C12 179°; C9-N11-C12-F13 -114°; C16-N17-C18-N19 -175° | 0.77 |
| 3 | C1-S2-C3-N4 -69°; N4-C5-O6-H26 -178°; C8-C9-N11-C12 177°; C9-N11-C12-F13 133°; C16-N17-C18-N19 -177° | 1.25 |
| 4 | C1-S2-C3-N4 -67°; N4-C5-O6-H26 -88°; C8-C9-N11-C12 -178°; C9-N11-C12-F13 114°; C16-N17-C18-N19 178° | 1.73 |
| 5 | C1-S2-C3-N4 -76°; N4-C5-O6-H26 54°; C8-C9-N11-C12 -179°; C9-N11-C12-F13 -125°; C16-N17-C18-N19 -171° | 3.08 |